Computed heats of reaction (isolated molecules, 298.15 K, machine-learned potential, ±0.8 kcal/mol)

reaction: reaction enthalpy (kcal/mol)
OCC1NC2SCCC2S1 + ClCl ⇌ OCC1NC2(Cl)SCCC2S1 + Cl: -29.3
OCC1OC(C(F)(F)F)Cc2onnc21 + ClCl ⇌ OC(Cl)C1OC(C(F)(F)F)Cc2onnc21 + Cl: -31.3